Calculated positions (Å), molecules relaxed and distorted. Atoms in the order of the SMILES, hydrogens last

**CN(/C=C/OC(F)(F)F)CB(O)O**

1.782 eV higher:
atom x y z
C1 0.232 2.536 -1.103
N2 0.186 1.323 -0.299
C3 0.366 0.158 -1.025
C4 -0.261 -1.004 -0.818
O5 0.080 -2.086 -1.640
C6 0.661 -3.118 -1.002
F7 1.832 -2.786 -0.456
F8 0.870 -4.078 -1.885
F9 -0.102 -3.605 -0.019
C10 -0.838 0.980 0.585
B11 -0.494 0.417 1.958
O12 -1.488 -0.020 2.775
O13 0.802 0.148 2.258
H14 1.089 2.494 -1.772
H15 0.346 3.396 -0.447
H16 -0.675 2.667 -1.703
H17 1.110 0.210 -1.810
H18 -1.036 -1.202 -0.096
H19 -1.836 0.969 0.248
H20 -1.040 2.310 1.045
H21 -1.145 -0.502 3.531
H22 1.381 0.482 1.566

Relaxed:
atom x y z
C1 0.232 2.536 -1.103
N2 0.186 1.323 -0.299
C3 0.366 0.158 -1.025
C4 -0.261 -1.004 -0.818
O5 0.080 -2.086 -1.640
C6 0.661 -3.118 -1.002
F7 1.832 -2.786 -0.456
F8 0.870 -4.078 -1.885
F9 -0.102 -3.605 -0.019
C10 -0.884 1.287 0.692
B11 -0.494 0.417 1.958
O12 -1.488 -0.020 2.775
O13 0.802 0.148 2.258
H14 1.089 2.494 -1.772
H15 0.346 3.396 -0.447
H16 -0.675 2.667 -1.703
H17 1.110 0.210 -1.810
H18 -1.036 -1.202 -0.096
H19 -1.836 0.969 0.248
H20 -1.040 2.310 1.045
H21 -1.145 -0.502 3.531
H22 1.381 0.482 1.566

**NC[C@H]1CC[C@@H]1c1ccc([N+](=O)[O-])cc1**

Relaxed:
atom x y z
N1 -1.140 1.783 -2.204
C2 -0.003 2.527 -1.662
C3 0.927 1.617 -0.895
C4 2.099 2.271 -0.130
C5 1.872 1.261 1.013
C6 0.447 1.020 0.453
C7 -0.111 -0.370 0.537
C8 -0.560 -1.059 -0.589
C9 -1.060 -2.352 -0.481
C10 -1.101 -2.946 0.769
N11 -1.622 -4.310 0.891
O12 -1.990 -4.873 -0.130
O13 -1.659 -4.807 2.008
C14 -0.662 -2.292 1.912
C15 -0.168 -1.003 1.783
H16 -1.756 1.495 -1.454
H17 -1.691 2.375 -2.811
H18 -0.299 3.356 -1.007
H19 0.542 2.963 -2.502
H20 1.292 0.819 -1.544
H21 1.841 3.285 0.180
H22 3.072 2.282 -0.612
H23 1.962 1.616 2.038
H24 2.484 0.369 0.887
H25 -0.247 1.723 0.927
H26 -0.530 -0.580 -1.559
H27 -1.411 -2.897 -1.342
H28 -0.711 -2.791 2.866
H29 0.184 -0.480 2.663

0.314 eV higher:
atom x y z
N1 -1.140 1.783 -2.204
C2 -0.003 2.527 -1.662
C3 0.927 1.617 -0.895
C4 2.099 2.271 -0.130
C5 1.863 1.226 0.912
C6 0.447 1.020 0.453
C7 -0.111 -0.370 0.537
C8 -0.560 -1.059 -0.589
C9 -1.060 -2.352 -0.481
C10 -1.101 -2.946 0.769
N11 -1.622 -4.310 0.891
O12 -1.990 -4.873 -0.130
O13 -1.659 -4.807 2.008
C14 -0.662 -2.292 1.912
C15 -0.168 -1.003 1.783
H16 -1.756 1.495 -1.454
H17 -1.691 2.375 -2.811
H18 -0.299 3.356 -1.007
H19 0.542 2.963 -2.502
H20 1.292 0.819 -1.544
H21 1.841 3.285 0.180
H22 3.072 2.282 -0.612
H23 1.962 1.616 2.038
H24 2.484 0.369 0.887
H25 -0.247 1.723 0.927
H26 -0.530 -0.580 -1.559
H27 -1.411 -2.897 -1.342
H28 -0.711 -2.791 2.866
H29 0.184 -0.480 2.663

**CC/C=C\C(F)(F)F**

0.370 eV higher:
atom x y z
C1 -2.038 0.032 -0.447
C2 -0.695 -0.686 -0.574
C3 0.037 -0.690 0.732
C4 1.123 -0.042 0.924
C5 1.916 0.798 0.043
F6 1.158 1.771 -0.487
F7 2.403 0.092 -0.990
F8 2.959 1.393 0.634
H9 -2.589 -0.016 -1.384
H10 -1.887 1.079 -0.191
H11 -2.652 -0.422 0.330
H12 -0.866 -1.722 -0.871
H13 -0.096 -0.224 -1.354
H14 -0.425 -1.260 1.530
H15 1.611 -0.099 2.005

Relaxed:
atom x y z
C1 -2.038 0.032 -0.447
C2 -0.695 -0.686 -0.574
C3 0.037 -0.690 0.732
C4 1.166 -0.046 1.023
C5 1.916 0.798 0.043
F6 1.158 1.771 -0.487
F7 2.403 0.092 -0.990
F8 2.959 1.393 0.634
H9 -2.589 -0.016 -1.384
H10 -1.887 1.079 -0.191
H11 -2.652 -0.422 0.330
H12 -0.866 -1.722 -0.871
H13 -0.096 -0.224 -1.354
H14 -0.425 -1.260 1.530
H15 1.611 -0.099 2.005

**COCC(=O)C=[N+]=[N-]**

1.607 eV higher:
atom x y z
C1 -1.776 0.450 0.282
O2 -0.587 1.042 -0.344
C3 0.022 0.111 -1.168
C4 0.740 -1.080 -0.613
O5 0.737 -2.157 -1.090
C6 1.390 -0.631 0.744
N7 1.756 0.529 1.335
N8 1.816 1.561 1.631
H9 -1.560 -0.286 0.929
H10 -2.176 1.315 0.911
H11 -2.524 0.228 -0.561
H12 -0.697 -0.292 -1.954
H13 0.790 0.721 -1.778
H14 2.069 -1.450 1.166

Relaxed:
atom x y z
C1 -1.728 0.509 0.321
O2 -0.583 1.073 -0.291
C3 0.027 0.174 -1.184
C4 0.734 -0.989 -0.496
O5 0.688 -2.110 -0.971
C6 1.484 -0.732 0.715
N7 1.623 0.479 1.206
N8 1.759 1.508 1.645
H9 -1.470 -0.369 0.920
H10 -2.151 1.271 0.966
H11 -2.464 0.217 -0.433
H12 -0.692 -0.261 -1.882
H13 0.766 0.744 -1.750
H14 2.008 -1.513 1.238

**C=CC(=O)C(=O)[N+](=O)[O-]**

3.063 eV higher:
atom x y z
C1 2.333 -0.786 0.301
C2 1.008 -0.507 0.581
C3 0.103 0.070 -0.204
O4 0.375 0.519 -1.285
C5 -1.116 0.218 0.260
O6 -1.831 -0.212 1.225
N7 -2.213 1.071 -0.547
O8 -2.030 2.346 -0.488
O9 -2.998 0.608 -1.406
H10 2.998 -1.418 0.808
H11 2.679 -0.499 -0.563
H12 0.624 -1.062 1.500

Relaxed:
atom x y z
C1 2.303 -0.875 0.233
C2 1.036 -0.688 0.610
C3 0.122 0.080 -0.251
O4 0.392 0.583 -1.315
C5 -1.310 0.226 0.275
O6 -1.773 -0.258 1.254
N7 -2.155 1.097 -0.623
O8 -2.080 2.293 -0.409
O9 -2.830 0.524 -1.455
H10 2.992 -1.434 0.848
H11 2.661 -0.467 -0.701
H12 0.640 -1.080 1.535

**NC/C=C\C=C\Cc1ccccc1**

Relaxed:
atom x y z
N1 -0.139 0.062 -4.163
C2 0.631 0.622 -3.049
C3 1.764 -0.297 -2.723
C4 2.034 -0.847 -1.528
C5 1.281 -0.659 -0.299
C6 1.628 -1.243 0.856
C7 0.893 -1.106 2.161
C8 -0.329 -0.235 2.093
C9 -1.569 -0.774 1.751
C10 -2.693 0.036 1.646
C11 -2.592 1.404 1.879
C12 -1.360 1.953 2.217
C13 -0.238 1.138 2.322
H14 -0.863 0.706 -4.449
H15 -0.601 -0.787 -3.865
H16 1.038 1.578 -3.388
H17 0.029 0.829 -2.161
H18 2.403 -0.543 -3.562
H19 2.896 -1.502 -1.456
H20 0.403 -0.026 -0.321
H21 2.510 -1.874 0.877
H22 0.611 -2.104 2.509
H23 1.582 -0.712 2.913
H24 -1.650 -1.838 1.567
H25 -3.648 -0.399 1.385
H26 -3.465 2.034 1.799
H27 -1.273 3.015 2.403
H28 0.719 1.569 2.583

0.753 eV higher:
atom x y z
N1 -0.176 0.057 -4.182
C2 0.627 0.626 -3.026
C3 1.824 -0.317 -2.719
C4 2.028 -0.821 -1.474
C5 1.290 -0.675 -0.310
C6 1.584 -1.217 0.884
C7 0.896 -1.074 2.145
C8 -0.308 -0.234 2.107
C9 -1.589 -0.766 1.740
C10 -2.676 0.039 1.651
C11 -2.567 1.383 1.863
C12 -1.350 1.949 2.223
C13 -0.209 1.145 2.303
H14 -0.861 0.713 -4.436
H15 -0.591 -0.773 -3.863
H16 1.053 1.572 -3.414
H17 0.006 0.856 -2.198
H18 2.406 -0.530 -3.555
H19 2.925 -1.491 -1.451
H20 0.417 -0.012 -0.290
H21 2.522 -1.836 0.894
H22 0.617 -2.084 2.539
H23 1.561 -0.686 2.861
H24 -1.644 -1.871 1.562
H25 -3.653 -0.379 1.375
H26 -3.484 2.038 1.776
H27 -1.267 2.980 2.420
H28 0.705 1.547 2.602

**CNC(N)=O**

0.198 eV higher:
atom x y z
C1 0.995 1.140 -0.602
N2 0.354 0.316 0.321
C3 -0.630 -0.539 -0.152
N4 -1.126 -1.419 0.794
O5 -1.050 -0.515 -1.259
H6 0.333 1.727 -1.171
H7 1.648 0.579 -1.325
H8 1.653 1.871 -0.074
H9 0.817 0.001 1.121
H10 -1.941 -1.906 0.477
H11 -1.112 -1.148 1.776

Relaxed:
atom x y z
C1 1.029 1.150 -0.608
N2 0.325 0.313 0.345
C3 -0.629 -0.548 -0.133
N4 -1.091 -1.456 0.809
O5 -1.028 -0.529 -1.279
H6 0.305 1.703 -1.196
H7 1.650 0.569 -1.290
H8 1.651 1.852 -0.059
H9 0.844 -0.001 1.145
H10 -1.930 -1.919 0.506
H11 -1.125 -1.136 1.761

**C=C[C@H](S/C=C/C)C(=C)C**

Relaxed:
atom x y z
C1 -3.599 -0.663 0.069
C2 -2.605 0.167 -0.241
C3 -1.157 -0.208 -0.138
S4 -0.430 0.934 1.108
C5 1.233 0.381 1.137
C6 1.926 0.269 2.273
C7 3.381 -0.070 2.323
C8 -0.430 -0.124 -1.455
C9 0.300 -1.160 -1.876
C10 -0.548 1.145 -2.244
H11 -3.402 -1.668 0.419
H12 -4.631 -0.360 -0.021
H13 -2.824 1.172 -0.581
H14 -1.074 -1.220 0.259
H15 1.699 0.200 0.175
H16 1.420 0.446 3.216
H17 3.552 -0.962 2.928
H18 3.779 -0.247 1.326
H19 3.955 0.739 2.779
H20 0.373 -2.070 -1.297
H21 0.833 -1.121 -2.817
H22 0.120 1.126 -3.103
H23 -1.567 1.283 -2.610
H24 -0.304 2.009 -1.626

0.375 eV higher:
atom x y z
C1 -3.597 -0.660 0.067
C2 -2.634 0.162 -0.261
C3 -1.169 -0.236 -0.120
S4 -0.448 0.947 1.095
C5 1.238 0.384 1.165
C6 1.902 0.272 2.247
C7 3.382 -0.050 2.309
C8 -0.438 -0.128 -1.464
C9 0.293 -1.189 -1.903
C10 -0.563 1.136 -2.272
H11 -3.386 -1.652 0.411
H12 -4.636 -0.370 0.003
H13 -2.837 1.164 -0.570
H14 -1.044 -1.251 0.201
H15 1.716 0.170 0.163
H16 1.388 0.437 3.199
H17 3.566 -0.942 2.942
H18 3.780 -0.273 1.335
H19 3.965 0.720 2.794
H20 0.406 -2.094 -1.284
H21 0.807 -1.103 -2.810
H22 0.153 1.107 -3.091
H23 -1.544 1.293 -2.615
H24 -0.311 2.000 -1.617